A distorted molecule, calculated positions (Å) and forces (eV/Å, ±0.009). Atoms in the order of the SMILES, hydrogens last

CC(=O)C[C@H]1C=C(Cl)C1

Energy above the relaxed shape: 0.33 eV

atom x y z Fx Fy Fz
C1 -0.06 1.93 -2.30 1.13 -2.36 -0.64
C2 -0.28 0.56 -1.61 0.17 3.61 1.81
O3 -0.37 -0.45 -2.21 -0.23 -2.73 -1.74
C4 -0.34 0.59 -0.09 -0.54 1.94 0.84
C5 -0.50 -0.77 0.53 1.84 0.06 0.61
C6 0.78 -1.64 0.46 -0.82 0.42 2.08
C7 0.90 -1.66 1.82 0.01 0.14 -1.66
Cl8 2.00 -2.41 2.89 0.05 0.02 0.09
C9 -0.29 -0.78 2.10 -0.66 -1.25 -0.52
H10 -0.20 1.78 -3.37 -0.04 0.22 0.20
H11 -0.69 2.66 -1.91 -1.13 1.27 0.63
H12 0.97 2.22 -2.11 0.01 0.11 0.00
H13 0.56 1.18 0.31 -0.82 -1.05 -0.50
H14 -1.20 1.28 0.26 0.94 -0.95 -0.80
H15 -1.37 -1.30 0.20 -0.45 -0.05 -0.14
H16 1.32 -2.07 -0.33 0.39 -0.37 -0.68
H17 -0.08 0.16 2.55 0.21 0.90 0.34
H18 -1.08 -1.28 2.64 -0.07 0.08 0.09